# Isomers of C8H15BrN4OS (computed, gas phase, 298.15 K, machine-learned potential, ±0.011 eV)

| isomer | enthalpy above the lowest of these (eV) |
| --- | --- |
| CN[C@@]12CCN[C@@H](Br)[C@@]1(C(N)=O)SCN2 | 0.198 |
| CN[C@@]12CCN[C@H](Br)[C@]1(C(N)=O)SCN2 | 0.000 |
| CN[C@@]12CCN[C@H](Br)[C@@]1(C(N)=O)SCN2 | 0.192 |
| CN[C@@]12CCN[C@@H](Br)[C@]1(C(N)=O)SCN2 | 0.018 |